Relaxed molecules, calculated positions (Å). Atoms in no particular order

{"atoms": ["H", "H", "H", "H", "C", "C", "C", "H", "H", "H", "H", "H", "F", "O", "H", "N", "C", "H", "H", "C", "O"],
 "positions": [[-0.38, 2.531, 0.51], [1.016, -0.072, 1.278], [-0.162, -2.525, 1.898], [-1.475, 0.565, 0.292], [1.435, 0.417, -1.318], [-0.748, 0.067, -0.35], [-0.636, -1.385, 0.112], [1.21, 2.772, -0.225], [-2.464, -1.731, 0.608], [1.007, 0.611, -2.31], [1.68, -0.64, -1.244], [-0.211, 2.528, -1.258], [-1.256, -0.909, 2.316], [-1.87, -2.043, -0.079], [0.094, -1.927, -0.487], [0.516, 0.802, -0.254], [-0.208, -1.488, 1.57], [-1.144, 0.075, -1.375], [2.357, 0.986, -1.219], [0.267, 2.237, -0.314], [0.97, -0.869, 1.85]]}

Bonds of each atom but hydrogen, with their lengths:
C5: H10 1.098, H11 1.088, N16 1.458, H19 1.088
C6: H4 1.090, C7 1.528, N16 1.465, H18 1.099
C7: C6 1.528, O14 1.411, H15 1.089, C17 1.523
F13: C17 1.411
O14: C7 1.411, H9 0.960
N16: C5 1.458, C6 1.465, C20 1.458
C17: H3 1.089, C7 1.523, F13 1.411, O21 1.360
C20: H1 1.088, H8 1.088, H12 1.097, N16 1.458
O21: H2 0.982, C17 1.360

SMILES: CN(C)C[C@H](O)[C@@H](O)F

Atoms in the order of the SMILES: C5, N16, C20, C6, C7, O14, C17, O21, F13

---

{"atoms": ["H", "H", "C", "C", "H", "H", "O", "H", "H", "C", "H", "O", "C", "O", "C", "H", "H", "C", "C", "H", "O"],
 "positions": [[-3.526, 0.643, -3.041], [2.399, 0.045, 2.41], [-3.3, 0.594, -1.984], [-1.542, 1.125, -0.178], [1.574, -1.383, -0.19], [-1.357, 2.008, 0.434], [0.207, 0.288, -1.612], [2.358, 0.205, -0.17], [-2.127, 0.438, 0.434], [-0.218, 0.486, -0.502], [3.936, -1.924, 2.662], [-3.689, 1.747, -1.228], [3.187, -1.937, 1.881], [0.447, 0.157, 0.617], [-2.298, 1.489, -1.42], [3.402, -2.559, 1.022], [-3.492, -0.354, -1.498], [1.716, -0.474, 0.391], [2.296, -0.79, 1.726], [-1.804, 2.182, -2.09], [1.835, -1.992, 2.338]]}

Bonds of each atom but hydrogen, with their lengths:
C3: H1 1.082, O12 1.433, C15 1.457, H17 1.082
C4: H6 1.090, H9 1.090, C10 1.505, C15 1.499
O7: C10 1.205
C10: C4 1.505, O7 1.205, O14 1.343
O12: C3 1.433, C15 1.428
C13: H11 1.082, H16 1.082, C19 1.461, O21 1.428
O14: C10 1.343, C18 1.435
C15: C3 1.457, C4 1.499, O12 1.428, H20 1.083
C18: H5 1.088, H8 1.090, O14 1.435, C19 1.489
C19: H2 1.084, C13 1.461, C18 1.489, O21 1.425
O21: C13 1.428, C19 1.425

Double bond: O7=C10

SMILES: O=C(C[C@H]1CO1)OC[C@@H]1CO1

Atoms in the order of the SMILES: O7, C10, C4, C15, C3, O12, O14, C18, C19, C13, O21